Computed conformers (isolated molecules, atoms numbered as in the SMILES, hydrogens last, ±0.1 kcal/mol):

C#CC/C=C\N:

| conformer | shape | ΔE (kcal/mol) |
| --- | --- | --- |
| 1 | C2-C3-C4-C5 -59°; C4-C5-N6-H12 29° | 0.00 |
| 2 | C2-C3-C4-C5 -62°; C4-C5-N6-H12 -148° | 1.22 |
| 3 | C2-C3-C4-C5 126°; C4-C5-N6-H12 23° | 1.64 |

C#CC/C=C/N(C)C:

| conformer | shape | ΔE (kcal/mol) |
| --- | --- | --- |
| 1 | C2-C3-C4-C5 -5°; C4-C5-N6-C7 -145° | 0.00 |
| 2 | C2-C3-C4-C5 125°; C4-C5-N6-C7 9° | 0.37 |
| 3 | C2-C3-C4-C5 -116°; C4-C5-N6-C7 8° | 0.43 |

C#CC/C=C/Oc1ccccc1:

| conformer | shape | ΔE (kcal/mol) |
| --- | --- | --- |
| 1 | C2-C3-C4-C5 -5°; C4-C5-O6-C7 -150°; C5-O6-C7-C8 26° | 0.00 |
| 2 | C2-C3-C4-C5 -124°; C4-C5-O6-C7 -149°; C5-O6-C7-C8 -156° | 0.68 |
| 3 | C2-C3-C4-C5 1°; C4-C5-O6-C7 -1°; C5-O6-C7-C8 -86° | 0.88 |
| 4 | C2-C3-C4-C5 -121°; C4-C5-O6-C7 -3°; C5-O6-C7-C8 97° | 1.26 |